## Computed geometry and vibrations (isolated molecules, Å, at the energy minimum)

### N#Cc1cscc1CO, C6H5NOS

14
C6H5NOS
C 1.2858 -1.0051 -0.1590
C 0.1979 -0.1854 -0.1435
N -2.0222 1.9202 1.6727
H 0.8691 0.1015 3.1518
S 1.9942 -1.1632 1.3920
C -0.0554 0.3202 1.1699
C -1.1350 1.2034 1.4683
H -0.6307 -0.2870 -3.2232
O -0.1002 -0.5116 -2.4580
H -1.6727 -0.1465 -1.1486
C 0.8448 -0.1310 2.1012
C -0.6380 0.1576 -1.3332
H -0.6337 1.2421 -1.4777
H 1.6959 -1.5154 -1.0126

Frequencies (harmonic, cm-1): 67, 113, 146, 206, 212, 249, 404, 437, 480, 500, 579, 599, 654, 746, 789, 826, 880, 896, 1043, 1074, 1126, 1176, 1199, 1246, 1267, 1402, 1462, 1498, 1518, 1594, 2278, 3009, 3043, 3260, 3268, 3866
Zero-point energy: 2.673 eV
Entropy at 298.15 K (vibrations below 60 cm^-1 counted as 60): 385.9 J/(mol K)
Rotational constants (GHz): 1.564, 1.429, 0.750

### O=C(Nc1ccncc1)c1ccnnn1, C9H7N5O

22
C9H7N5O
H -0.9387 -0.8369 0.2928
H 1.9809 -3.6438 2.5070
N -3.7681 0.4253 -1.0629
C -0.1685 0.8273 -0.4967
N -2.5209 0.2250 -0.6698
H -1.0594 2.9612 -1.9340
C 2.0671 -2.6977 1.9888
N 3.2898 -2.1607 1.9399
N -4.0962 1.4963 -1.7583
C -1.5710 1.1102 -0.9720
H -3.5108 3.2448 -2.6463
O 0.7285 1.6086 -0.7481
C -3.1585 2.3983 -2.0749
H -0.0193 -2.6048 1.4979
C 0.9437 -2.1179 1.4238
H 4.3888 -0.5644 1.2642
H 2.5000 0.6213 0.1954
C 2.3432 -0.3184 0.6957
C 3.3966 -0.9949 1.3010
C 1.0796 -0.8992 0.7597
N -0.0669 -0.3342 0.1940
C -1.8397 2.2545 -1.6974

Frequencies (harmonic, cm-1): 42, 44, 86, 91, 155, 213, 257, 291, 335, 350, 389, 437, 470, 544, 583, 674, 684, 697, 730, 736, 749, 816, 834, 859, 880, 894, 911, 973, 979, 1007, 1008, 1019, 1021, 1086, 1089, 1113, 1143, 1176, 1237, 1253, 1283, 1311, 1333, 1368, 1428, 1445, 1530, 1570, 1581, 1617, 1642, 1644, 1761, 3175, 3179, 3192, 3206, 3231, 3259, 3549
Zero-point energy: 4.349 eV
Entropy at 298.15 K (vibrations below 60 cm^-1 counted as 60): 451.1 J/(mol K)
Rotational constants (GHz): 2.125, 0.281, 0.248

### C=C[C@@H](O)OC/C=C/P(C)C, C8H15O2P

26
C8H15O2P
H 3.2560 0.1678 -2.0991
H 0.1008 0.6909 2.9784
C 0.0186 2.0642 -2.3965
H -3.2243 -1.5490 0.6676
H -0.4910 -2.9229 0.4451
C -2.1618 -1.7029 0.8088
C -1.4844 -0.6376 1.6157
H -2.1050 -3.5107 -0.2561
H 1.7002 1.8317 1.4283
H -2.2094 -1.2746 3.2813
H -1.5414 0.3268 1.1038
H -0.6521 2.6991 -1.8197
O -0.1471 -0.9982 1.8178
C 2.3513 0.5569 -2.5632
H 2.6288 1.0316 -3.5042
C 0.9529 0.7005 -0.1691
H 0.2418 2.5706 -3.3353
H 1.5029 -0.3491 2.7790
H 1.6726 -0.2716 -2.7718
C 1.1449 0.9477 1.1286
H -0.4829 1.1197 -2.6142
H 0.4011 -0.1913 -0.4609
O -2.1546 -0.4233 2.8373
C -1.5507 -2.7717 0.3037
C 0.6524 0.0862 2.2529
P 1.5808 1.8092 -1.4583

Frequencies (harmonic, cm-1): 30, 35, 50, 94, 115, 131, 186, 199, 208, 243, 247, 255, 309, 323, 345, 377, 427, 537, 565, 631, 691, 706, 722, 750, 824, 832, 889, 920, 936, 942, 968, 968, 993, 1004, 1023, 1054, 1084, 1138, 1162, 1223, 1278, 1306, 1313, 1315, 1318, 1329, 1393, 1416, 1434, 1459, 1467, 1468, 1477, 1482, 1498, 1678, 1695, 3023, 3026, 3030, 3045, 3081, 3110, 3111, 3112, 3128, 3129, 3140, 3158, 3178, 3256, 3808
Zero-point energy: 5.939 eV
Entropy at 298.15 K (vibrations below 60 cm^-1 counted as 60): 493.6 J/(mol K)
Rotational constants (GHz): 1.473, 0.446, 0.408